**Geometry and vibrations, calculated (gas phase, Å, at the energy minimum)**

NCCCCCCC(=O)O, C7H15NO2

Frequencies (harmonic, cm-1): 28, 41, 58, 76, 109, 133, 207, 238, 260, 271, 293, 430, 449, 521, 548, 625, 659, 734, 760, 818, 843, 865, 881, 958, 978, 1033, 1056, 1066, 1099, 1109, 1123, 1138, 1178, 1235, 1245, 1291, 1300, 1322, 1330, 1343, 1353, 1390, 1395, 1411, 1418, 1428, 1467, 1486, 1488, 1497, 1502, 1513, 1664, 1816, 3008, 3015, 3020, 3037, 3044, 3048, 3051, 3066, 3073, 3087, 3092, 3101, 3495, 3579, 3772
Zero-point energy: 586.0 kJ/mol
Entropy at 298.15 K (vibrations below 60 cm^-1 counted as 60): 458.0 J/(mol K)
Rotational constants (GHz): 4.625, 0.375, 0.364

25
NCCCCCCC(=O)O C7H15NO2
N -2.702 -0.967 3.289
C -1.308 -0.929 2.859
C -1.078 -0.658 1.377
C 0.403 -0.634 1.018
C 0.683 -0.478 -0.473
C 0.188 0.842 -1.051
C 0.572 1.020 -2.511
C 2.041 1.277 -2.705
O 2.832 1.560 -1.844
O 2.393 1.179 -4.005
H -3.155 -0.088 3.075
H -3.204 -1.678 2.772
H -0.850 -1.882 3.127
H -0.797 -0.166 3.449
H -1.549 0.294 1.117
H -1.585 -1.430 0.789
H 0.864 -1.560 1.370
H 0.894 0.179 1.561
H 0.217 -1.305 -1.018
H 1.759 -0.554 -0.640
H 0.598 1.670 -0.470
H -0.899 0.899 -0.973
H 0.052 1.870 -2.958
H 0.297 0.150 -3.109
H 3.335 1.388 -4.045

C1CCC[C@]23OCC[C@H]2SC[C@H]3CC1, C12H20OS

Frequencies (harmonic, cm-1): 33, 61, 117, 176, 192, 202, 226, 247, 266, 307, 314, 360, 373, 416, 452, 475, 489, 577, 619, 641, 720, 751, 774, 798, 826, 837, 850, 893, 897, 918, 957, 965, 987, 995, 1006, 1032, 1064, 1075, 1080, 1096, 1103, 1125, 1126, 1147, 1157, 1175, 1186, 1215, 1225, 1243, 1256, 1257, 1270, 1293, 1298, 1313, 1326, 1340, 1341, 1379, 1383, 1388, 1391, 1397, 1402, 1406, 1410, 1479, 1483, 1488, 1489, 1491, 1496, 1499, 1508, 1530, 3010, 3013, 3014, 3018, 3023, 3025, 3029, 3038, 3051, 3055, 3058, 3060, 3064, 3069, 3079, 3086, 3099, 3105, 3120, 3125
Zero-point energy: 802.8 kJ/mol
Entropy at 298.15 K (vibrations below 60 cm^-1 counted as 60): 463.5 J/(mol K)
Rotational constants (GHz): 1.088, 0.486, 0.399

34
C1CCC[C@]23OCC[C@H]2SC[C@H]3CC1 C12H20OS
C -0.836 -1.959 2.196
C 0.496 -2.363 1.574
C 0.713 -2.006 0.101
C 1.358 -0.645 -0.190
C 0.430 0.497 -0.609
O -0.502 0.009 -1.589
C -0.291 0.639 -2.853
C 1.132 1.159 -2.808
C 1.246 1.581 -1.347
S 0.454 3.191 -1.023
C -0.906 2.453 -0.085
C -0.348 1.173 0.524
C -1.466 0.354 1.176
C -1.080 -0.469 2.414
H -1.651 -2.368 1.592
H -0.903 -2.451 3.169
H 0.575 -3.448 1.669
H 1.314 -1.950 2.173
H 1.373 -2.765 -0.321
H -0.224 -2.088 -0.452
H 1.948 -0.313 0.670
H 2.066 -0.780 -1.011
H -1.000 1.461 -2.980
H -0.463 -0.102 -3.632
H 1.840 0.357 -3.023
H 1.309 1.981 -3.498
H 2.274 1.622 -0.995
H -1.748 2.228 -0.740
H -1.229 3.158 0.678
H 0.383 1.462 1.286
H -1.932 -0.281 0.420
H -2.235 1.067 1.482
H -0.204 -0.023 2.896
H -1.893 -0.381 3.137

C1CCC[C@]23OCC[C@H]2SC[C@@H]3CC1, C12H20OS

Frequencies (harmonic, cm-1): 77, 93, 110, 170, 186, 204, 243, 270, 278, 310, 321, 360, 399, 431, 450, 497, 506, 629, 634, 669, 729, 734, 747, 766, 808, 839, 860, 893, 894, 922, 928, 957, 976, 994, 1011, 1038, 1044, 1062, 1076, 1089, 1095, 1110, 1133, 1144, 1164, 1177, 1197, 1216, 1224, 1243, 1251, 1260, 1267, 1277, 1295, 1298, 1322, 1327, 1340, 1352, 1367, 1382, 1385, 1391, 1398, 1401, 1408, 1482, 1485, 1489, 1490, 1491, 1495, 1514, 1516, 1531, 3018, 3019, 3020, 3027, 3030, 3049, 3050, 3053, 3055, 3063, 3066, 3068, 3071, 3073, 3093, 3100, 3102, 3103, 3125, 3125
Zero-point energy: 804.1 kJ/mol
Entropy at 298.15 K (vibrations below 60 cm^-1 counted as 60): 455.7 J/(mol K)
Rotational constants (GHz): 1.059, 0.512, 0.408

34
C1CCC[C@]23OCC[C@H]2SC[C@@H]3CC1 C12H20OS
C -1.891 -2.218 -0.466
C -0.519 -2.842 -0.731
C 0.673 -1.892 -0.630
C 0.639 -0.999 0.618
C 0.655 0.489 0.296
O 1.943 0.816 -0.260
C 2.648 1.720 0.589
C 2.002 1.579 1.955
C 0.543 1.347 1.575
S -0.328 2.883 1.124
C -0.351 2.472 -0.644
C -0.404 0.948 -0.715
C -1.818 0.405 -0.465
C -2.201 -0.900 -1.186
H -2.036 -2.068 0.607
H -2.641 -2.956 -0.757
H -0.521 -3.286 -1.730
H -0.385 -3.670 -0.030
H 0.713 -1.266 -1.521
H 1.592 -2.478 -0.648
H 1.496 -1.201 1.262
H -0.251 -1.215 1.211
H 2.538 2.742 0.215
H 3.702 1.449 0.574
H 2.391 0.702 2.474
H 2.141 2.454 2.586
H -0.023 0.845 2.356
H 0.551 2.849 -1.123
H -1.220 2.941 -1.100
H -0.079 0.646 -1.712
H -2.514 1.175 -0.806
H -2.006 0.300 0.607
H -3.281 -0.865 -1.337
H -1.761 -0.907 -2.188

C1CCC[C@]23OCC[C@@H]2SC[C@H]3CC1, C12H20OS

Frequencies (harmonic, cm-1): 100, 113, 151, 171, 190, 211, 246, 249, 278, 310, 332, 379, 414, 416, 435, 491, 507, 553, 611, 646, 717, 739, 742, 808, 838, 849, 856, 877, 892, 911, 934, 950, 975, 996, 1013, 1029, 1042, 1048, 1077, 1100, 1119, 1130, 1140, 1157, 1172, 1184, 1196, 1223, 1238, 1247, 1260, 1272, 1273, 1288, 1304, 1310, 1327, 1351, 1367, 1376, 1377, 1387, 1391, 1394, 1398, 1405, 1411, 1482, 1483, 1485, 1492, 1498, 1501, 1506, 1512, 1532, 3002, 3007, 3021, 3026, 3027, 3036, 3038, 3042, 3045, 3058, 3066, 3068, 3073, 3083, 3086, 3094, 3095, 3106, 3125, 3137
Zero-point energy: 805.2 kJ/mol
Entropy at 298.15 K (vibrations below 60 cm^-1 counted as 60): 449.4 J/(mol K)
Rotational constants (GHz): 0.914, 0.565, 0.466

34
C1CCC[C@]23OCC[C@@H]2SC[C@H]3CC1 C12H20OS
C 1.599 -1.782 -0.791
C 1.497 -1.864 0.750
C 1.514 -0.539 1.526
C 0.224 0.282 1.612
C -0.353 0.632 0.241
O 0.694 1.156 -0.586
C 0.888 2.516 -0.146
C -0.419 2.987 0.560
C -1.307 1.821 0.199
S -2.828 1.246 0.958
C -2.666 -0.143 -0.226
C -1.175 -0.565 -0.299
C -0.749 -1.064 -1.674
C 0.340 -2.133 -1.592
H 1.952 -0.792 -1.081
H 2.369 -2.489 -1.104
H 0.631 -2.464 1.043
H 2.365 -2.425 1.103
H 1.814 -0.757 2.554
H 2.302 0.088 1.103
H 0.450 1.189 2.177
H -0.534 -0.252 2.187
H 1.741 2.563 0.533
H 1.114 3.105 -1.032
H -0.778 3.933 0.162
H -0.278 3.093 1.633
H -1.552 1.936 -0.863
H -3.008 0.217 -1.198
H -3.310 -0.964 0.083
H -1.058 -1.388 0.404
H -1.615 -1.494 -2.184
H -0.409 -0.219 -2.276
H 0.641 -2.389 -2.610
H -0.097 -3.042 -1.166

C#CC/C=C\NCC=C, C8H11N

Frequencies (harmonic, cm-1): 50, 65, 99, 125, 161, 212, 289, 320, 338, 407, 527, 549, 609, 638, 641, 648, 690, 720, 896, 902, 942, 943, 955, 957, 1017, 1027, 1053, 1136, 1208, 1237, 1265, 1319, 1332, 1340, 1387, 1420, 1455, 1474, 1486, 1516, 1694, 1713, 2166, 3019, 3032, 3069, 3095, 3142, 3154, 3174, 3218, 3242, 3462, 3565
Zero-point energy: 443.2 kJ/mol
Entropy at 298.15 K (vibrations below 60 cm^-1 counted as 60): 414.2 J/(mol K)
Rotational constants (GHz): 2.357, 1.136, 0.896

20
C#CC/C=C\NCC=C C8H11N
C -2.518 -0.755 -1.027
C -1.963 -1.325 -0.120
C -1.238 -1.996 0.965
C -0.304 -1.082 1.719
C 0.695 -0.407 1.133
N 1.026 -0.456 -0.209
C 1.874 0.586 -0.743
C 1.226 1.930 -0.935
C -0.046 2.211 -0.659
H -3.023 -0.257 -1.817
H -0.680 -2.831 0.531
H -1.964 -2.431 1.650
H -0.429 -0.989 2.786
H 1.352 0.210 1.734
H 0.263 -0.716 -0.817
H 2.280 0.245 -1.697
H 2.733 0.693 -0.076
H 1.873 2.705 -1.333
H -0.442 3.202 -0.826
H -0.718 1.463 -0.259

CC(=O)Nc1ccnc(N(C)C)n1, C8H12N4O

Frequencies (harmonic, cm-1): 37, 53, 60, 84, 105, 115, 131, 142, 214, 237, 260, 315, 365, 409, 463, 526, 560, 573, 580, 648, 686, 719, 786, 810, 848, 892, 977, 1000, 1009, 1016, 1058, 1068, 1088, 1109, 1133, 1172, 1234, 1248, 1270, 1292, 1335, 1386, 1404, 1444, 1449, 1456, 1480, 1491, 1492, 1497, 1512, 1516, 1541, 1587, 1613, 1649, 1774, 3008, 3012, 3056, 3105, 3108, 3131, 3164, 3170, 3172, 3173, 3278, 3621
Zero-point energy: 537.8 kJ/mol
Entropy at 298.15 K (vibrations below 60 cm^-1 counted as 60): 488.9 J/(mol K)
Rotational constants (GHz): 1.893, 0.425, 0.350

25
CC(=O)Nc1ccnc(N(C)C)n1 C8H12N4O
C 0.119 3.081 3.234
C 0.626 2.717 1.860
O 1.319 3.463 1.202
N 0.203 1.483 1.422
C 0.438 0.867 0.197
C 1.156 1.445 -0.846
C 1.250 0.662 -1.986
N 0.722 -0.551 -2.114
C 0.068 -1.011 -1.033
N -0.444 -2.271 -1.102
C -1.363 -2.719 -0.077
C -0.527 -2.929 -2.391
N -0.112 -0.342 0.117
H -0.027 2.210 3.870
H -0.836 3.596 3.128
H 0.827 3.761 3.694
H -0.353 0.920 2.044
H 1.590 2.424 -0.768
H 1.780 1.037 -2.853
H -1.459 -3.800 -0.154
H -0.980 -2.462 0.904
H -2.354 -2.269 -0.189
H -0.661 -3.995 -2.223
H -1.367 -2.557 -2.985
H 0.386 -2.761 -2.950